**Reaction enthalpies from bond strengths (calculated, gas phase, 298.15 K, bond dissociation enthalpies in kJ/mol, ±3 kJ/mol)**

CS(=O)(=O)C1CC1c1ccc(C#N)cc1 + OO -> CS(=O)(=O)O + N#Cc1ccc(C2CC2O)cc1: ΔH -260.4 kJ/mol
  broken: S-C in CS(=O)(=O)C1CC1c1ccc(C#N)cc1 337.0, O-O in OO 209.5
  formed: S-O in CS(=O)(=O)O 378.3, C-O in N#Cc1ccc(C2CC2O)cc1 428.6